# Electron affinities of radicals (calculated, gas phase, 298.15 K, ±2 kJ/mol)

radical                    anion                       electron affinity (kJ/mol)
CC#CCC([CH]C=O)C(C)(C)C    CC#CCC([CH-]C=O)C(C)(C)C    185.0
C[C](CC=O)C(C)=O           CC(=O)[C-](C)CC=O           186.4
C=CCC([CH]C=O)COC          C=CCC([CH-]C=O)COC          193.4
CC#CC([CH]C(N)=O)CC=O      CC#CC([CH-]C(N)=O)CC=O      193.9
CC#CC(C[CH]C(=O)O)CC=O     CC#CC(CC=O)C[CH-]C(=O)O     194.5
C=CCC[C](CC=O)C(=O)O       C=CCC[C-](CC=O)C(=O)O       207.3
[CH2]C(=O)C(C)CC=O         [CH2-]C(=O)C(C)CC=O         211.6
CC(=O)CC([CH]C(=O)O)CC=O   CC(=O)CC([CH-]C(=O)O)CC=O   212.3
[CH2]C(=O)CC(CC=O)CC(=O)O  [CH2-]C(=O)CC(CC=O)CC(=O)O  214.5
C=CCC([CH]C=O)c1ccc(F)cc1  C=CCC([CH-]C=O)c1ccc(F)cc1  215.1
CC(=O)C(C)[CH]C=O          CC(=O)C(C)[CH-]C=O          219.6
CC#CC([CH]C=O)CC(N)=O      CC#CC([CH-]C=O)CC(N)=O      260.6
CC(=O)[CH]C(CC=O)CC(=O)O   CC(=O)[CH-]C(CC=O)CC(=O)O   285.2
CC#CC([CH]C=O)CCC(=O)O     CC#CC([CH-]C=O)CCC(=O)O     295.1
CC#CC(CC=O)CC([NH])=O      CC#CC(CC=O)CC([NH-])=O      312.7
CC#CC(CC=O)CCC([O])=O      CC#CC(CC=O)CCC(=O)[O-]      354.2
C=CCCC(CC=O)C([O])=O       C=CCCC(CC=O)C(=O)[O-]       362.4
CC(=O)CC(CC=O)CC([O])=O    CC(=O)CC(CC=O)CC(=O)[O-]    370.4